Relaxed molecules, calculated positions (Å). Atoms in no particular order

atom,x (Å),y (Å),z (Å)
C1,1.015,0.554,-1.550
C2,-2.292,-0.235,2.979
C3,-0.884,0.738,0.978
C4,-1.637,0.218,2.070
C5,2.503,-1.340,-1.433
H6,-4.093,-0.379,4.067
H7,2.652,0.397,-0.177
C8,2.114,-0.085,-0.981
C9,0.312,-0.077,-2.571
C10,0.607,1.933,-1.099
H11,1.163,2.689,-1.651
H12,0.149,-1.811,-3.823
H13,2.106,-2.941,-2.811
H14,-1.134,0.394,-0.014
C15,0.120,1.605,1.189
H16,-2.628,-0.517,5.038
C17,1.802,-1.964,-2.461
H18,-3.140,-1.862,4.020
O19,0.905,2.199,0.263
C20,-3.079,-0.776,4.082
C21,0.705,-1.329,-3.031
H22,-0.460,2.092,-1.281
H23,0.393,1.919,2.185
H24,3.353,-1.834,-0.983
H25,-0.552,0.410,-3.007

Bonds of each atom but hydrogen, with their lengths:
C1: C8 1.393, C9 1.391, C10 1.507
C2: C4 1.209, C20 1.459
C3: C4 1.425, H14 1.079, C15 1.343
C4: C2 1.209, C3 1.425
C5: C8 1.389, C17 1.392, H24 1.081
C8: C1 1.393, C5 1.389, H7 1.081
C9: C1 1.391, C21 1.391, H25 1.083
C10: C1 1.507, H11 1.089, O19 1.419, H22 1.094
C15: C3 1.343, O19 1.351, H23 1.079
C17: C5 1.392, H13 1.081, C21 1.390
O19: C10 1.419, C15 1.351
C20: C2 1.459, H6 1.089, H16 1.088, H18 1.089
C21: C9 1.391, H12 1.081, C17 1.390

Double bond: C3=C15
Triple bond: C2#C4
Aromatic bonds: C1:C8, C1:C9, C5:C8, C5:C17, C9:C21, C17:C21

SMILES: CC#C/C=C/OCc1ccccc1

Atoms in the order of the SMILES: C20, C2, C4, C3, C15, O19, C10, C1, C8, C5, C17, C21, C9


atom,x (Å),y (Å),z (Å)
C1,-0.954,0.307,1.127
H2,2.237,-2.845,-3.201
H3,1.620,-2.683,-1.543
H4,-0.552,0.408,3.756
H5,0.804,1.585,1.269
H6,0.498,-2.636,-2.897
H7,0.995,1.093,-2.055
C8,1.694,-0.861,-2.677
H9,-2.654,0.933,2.495
C10,-0.216,-0.380,-1.151
H11,-2.154,0.333,-0.648
H12,1.139,-0.017,1.953
C13,0.788,0.037,-1.930
O14,2.583,-0.389,-3.361
H15,-1.808,2.244,1.647
H16,-1.179,-0.731,1.383
C17,-0.458,1.202,3.017
H18,-0.893,1.564,-0.611
H19,-0.393,-1.445,-1.041
C20,0.369,0.736,1.799
H21,-0.156,2.120,3.517
C22,-1.695,1.256,2.095
C23,1.500,-2.354,-2.575
C24,-1.113,0.521,-0.368

Bonds of each atom but hydrogen, with their lengths:
C1: H16 1.093, C20 1.545, C22 1.545, C24 1.519
C8: C13 1.478, O14 1.217, C23 1.509
C10: C13 1.337, H19 1.085, C24 1.493
C13: H7 1.083, C8 1.478, C10 1.337
O14: C8 1.217
C17: H4 1.089, C20 1.544, H21 1.088, C22 1.544
C20: C1 1.545, H5 1.091, H12 1.088, C17 1.544
C22: C1 1.545, H9 1.088, H15 1.091, C17 1.544
C23: H2 1.084, H3 1.090, H6 1.090, C8 1.509
C24: C1 1.519, C10 1.493, H11 1.094, H18 1.093

Double bonds: C8=O14, C10=C13

SMILES: CC(=O)/C=C/CC1CCC1

Atoms in the order of the SMILES: C23, C8, O14, C13, C10, C24, C1, C20, C17, C22


atom,x (Å),y (Å),z (Å)
H1,-0.005,1.955,2.210
C2,3.394,0.710,-1.094
C3,1.135,1.089,0.594
H4,-2.052,0.772,-1.894
H5,1.118,0.364,-0.211
H6,-1.691,-0.836,-2.527
C7,-3.263,-1.415,0.232
H8,-1.995,0.718,1.929
H9,3.733,2.672,-0.491
C10,-1.395,-0.093,-1.784
C11,-0.330,-2.240,0.117
H12,-3.984,-0.602,0.135
C13,2.241,1.816,0.790
C14,-0.060,1.219,1.412
H15,0.698,-1.947,-0.101
H16,-0.355,-2.644,1.130
H17,-0.380,0.225,-2.024
H18,4.346,1.450,0.601
C19,-1.187,0.503,1.233
H20,-3.370,-1.839,1.232
C21,3.495,1.710,-0.032
H22,-0.595,-3.043,-0.572
H23,-3.535,-2.188,-0.488
H24,2.273,2.544,1.592
Si25,-1.520,-0.811,-0.064
N26,3.283,-0.089,-1.922

Bonds of each atom but hydrogen, with their lengths:
C2: C21 1.462, N26 1.156
C3: H5 1.083, C13 1.338, C14 1.454
C7: H12 1.091, H20 1.091, H23 1.091, Si25 1.868
C10: H4 1.092, H6 1.092, H17 1.090, Si25 1.868
C11: H15 1.091, H16 1.091, H22 1.091, Si25 1.868
C13: C3 1.338, C21 1.503, H24 1.084
C14: H1 1.087, C3 1.454, C19 1.347
C19: H8 1.088, C14 1.347, Si25 1.876
C21: C2 1.462, H9 1.092, C13 1.503, H18 1.092
Si25: C7 1.868, C10 1.868, C11 1.868, C19 1.876
N26: C2 1.156

Double bonds: C3=C13, C14=C19
Triple bond: C2#N26

SMILES: C[Si](C)(C)/C=C\C=C\CC#N

Atoms in the order of the SMILES: C7, Si25, C11, C10, C19, C14, C3, C13, C21, C2, N26


atom,x (Å),y (Å),z (Å)
H1,-1.919,0.865,0.318
C2,0.094,1.475,0.057
H3,1.686,0.807,-1.174
O4,-0.196,2.639,-0.048
C5,-0.860,-0.722,-0.658
C6,1.550,1.038,-0.117
N7,-1.435,-1.886,-0.274
C8,1.881,-0.146,0.668
H9,2.193,1.872,0.153
H10,-0.766,0.026,1.366
N11,2.077,-1.087,1.311
H12,-1.347,-2.672,-0.892
C13,-0.934,0.406,0.357
O14,-0.362,-0.557,-1.755
H15,-1.664,-2.055,0.686

Bonds of each atom but hydrogen, with their lengths:
C2: O4 1.204, C6 1.530, C13 1.513
O4: C2 1.204
C5: N7 1.354, C13 1.519, O14 1.216
C6: C2 1.530, H3 1.090, C8 1.459, H9 1.087
N7: C5 1.354, H12 1.004, H15 1.001
C8: C6 1.459, N11 1.156
N11: C8 1.156
C13: H1 1.087, C2 1.513, C5 1.519, H10 1.091
O14: C5 1.216

Double bonds: C2=O4, C5=O14
Triple bond: C8#N11

SMILES: N#CCC(=O)CC(N)=O

Atoms in the order of the SMILES: N11, C8, C6, C2, O4, C13, C5, N7, O14


atom,x (Å),y (Å),z (Å)
C1,3.025,0.762,2.566
O2,1.340,-0.519,-2.000
S3,1.243,0.812,2.301
H4,3.532,1.461,1.907
H5,-2.360,0.381,2.386
O6,-0.858,-0.131,-2.216
C7,0.071,0.171,-0.086
H8,-0.015,0.220,-4.081
H9,-0.338,-1.480,-3.706
C10,-1.295,0.437,0.432
H11,3.195,1.056,3.598
H12,2.145,0.089,0.177
H13,-2.018,-1.615,0.033
H14,3.407,-0.245,2.415
C15,-2.327,-0.653,0.412
C16,0.282,-0.202,-1.508
C17,1.192,0.300,0.648
H18,-3.343,-0.375,0.175
H19,-1.052,-0.874,2.209
H20,-1.671,1.435,0.244
H21,-1.701,-0.370,-4.027
C22,-1.745,-0.205,1.720
C23,-0.710,-0.464,-3.599

Bonds of each atom but hydrogen, with their lengths:
C1: S3 1.802, H4 1.086, H11 1.086, H14 1.088
O2: C16 1.209
S3: C1 1.802, C17 1.731
O6: C16 1.344, C23 1.430
C7: C10 1.485, C16 1.485, C17 1.346
C10: C7 1.485, C15 1.501, H20 1.083, C22 1.508
C15: C10 1.501, H13 1.079, H18 1.080, C22 1.500
C16: O2 1.209, O6 1.344, C7 1.485
C17: S3 1.731, C7 1.346, H12 1.084
C22: H5 1.079, C10 1.508, C15 1.500, H19 1.080
C23: O6 1.430, H8 1.088, H9 1.087, H21 1.084

Double bonds: O2=C16, C7=C17

SMILES: COC(=O)/C(=C/SC)C1CC1

Atoms in the order of the SMILES: C23, O6, C16, O2, C7, C17, S3, C1, C10, C15, C22


atom,x (Å),y (Å),z (Å)
H1,2.397,-0.312,-0.335
C2,1.263,-1.991,0.450
C3,-1.369,1.609,0.577
C4,1.524,-2.713,-0.890
N5,-0.841,0.402,0.199
C6,0.511,0.501,0.082
H7,1.553,-1.128,-2.523
H8,-4.158,2.901,1.216
H9,-1.410,-0.412,0.042
O10,-3.579,0.803,0.587
O11,-3.198,2.949,1.131
H12,1.860,2.197,0.391
H13,0.245,-2.166,0.798
H14,2.589,-2.875,-1.045
H15,-0.430,3.538,0.994
C16,1.359,-0.645,-0.316
H17,-0.029,-1.468,-1.796
C18,-2.802,1.718,0.756
H19,1.953,-2.150,1.276
C20,-0.328,2.507,0.708
H21,0.991,-3.640,-1.082
C22,1.046,-1.437,-1.613
C23,0.856,1.807,0.395

Bonds of each atom but hydrogen, with their lengths:
C2: C4 1.544, H13 1.090, C16 1.552, H19 1.088
C3: N5 1.371, C18 1.448, C20 1.381
C4: C2 1.544, H14 1.088, H21 1.086, C22 1.543
N5: C3 1.371, C6 1.361, H9 1.005
C6: N5 1.361, C16 1.480, C23 1.387
O10: C18 1.212
O11: H8 0.965, C18 1.346
C16: H1 1.090, C2 1.552, C6 1.480, C22 1.552
C18: C3 1.448, O10 1.212, O11 1.346
C20: C3 1.381, H15 1.075, C23 1.411
C22: C4 1.543, H7 1.087, C16 1.552, H17 1.091
C23: C6 1.387, H12 1.077, C20 1.411

Double bond: O10=C18
Aromatic bonds: C3:N5, C3:C20, N5:C6, C6:C23, C20:C23

SMILES: O=C(O)c1ccc(C2CCC2)[nH]1

Atoms in the order of the SMILES: O10, C18, O11, C3, C20, C23, C6, C16, C2, C4, C22, N5